# Calculated conformers (gas phase, atoms numbered as in the SMILES, hydrogens last, from a machine-learned potential, ±0.1 kcal/mol)

## C[C@@]12N[C@H](NN)C[C@H]1CCCN2COc1ccccn1

| conformer | shape | ΔE (kcal/mol) |
| --- | --- | --- |
| 1 | N3-C4-N5-N6 72°; C4-N5-N6-H27 -83°; C11-N12-C13-O14 60°; N12-C13-O14-C15 -179°; C13-O14-C15-C16 179° | 0.00 |
| 2 | N3-C4-N5-N6 171°; C4-N5-N6-H27 156°; C11-N12-C13-O14 -73°; N12-C13-O14-C15 -180°; C13-O14-C15-C16 177°; C1 on C2 axial; N3 on C2 equatorial; C7 on C8 equatorial; C13 on N12 axial | 0.49 |
| 3 | N3-C4-N5-N6 165°; C4-N5-N6-H27 -88°; C11-N12-C13-O14 64°; N12-C13-O14-C15 178°; C13-O14-C15-C16 178° | 0.96 |
| 4 | N3-C4-N5-N6 -59°; C4-N5-N6-H27 31°; C11-N12-C13-O14 -72°; N12-C13-O14-C15 98°; C13-O14-C15-C16 -175° | 1.25 |
| 5 | N3-C4-N5-N6 70°; C4-N5-N6-H27 -84°; C11-N12-C13-O14 -65°; N12-C13-O14-C15 -72°; C13-O14-C15-C16 170° | 2.58 |

## Nc1ccccc1/C=C\c1ccccc1

| conformer | shape | ΔE (kcal/mol) |
| --- | --- | --- |
| 1 | H16-N1-C2-C3 157°; C6-C7-C8-C9 -125°; C8-C9-C10-C11 32° | 0.00 |
| 2 | H16-N1-C2-C3 -149°; C6-C7-C8-C9 49°; C8-C9-C10-C11 32° | 0.11 |
| 3 | H16-N1-C2-C3 -30°; C6-C7-C8-C9 -54°; C8-C9-C10-C11 -30° | 0.87 |

## C=C(c1scnc1OC)[C@@H](CC(C)C)S(N)(=O)=O

| conformer | shape | ΔE (kcal/mol) |
| --- | --- | --- |
| 1 | C1-C2-C3-S4 -95°; N6-C7-O8-C9 -28°; C1-C2-C10-C11 126°; C2-C10-C11-C12 -61°; C10-C11-C12-C13 174° | 0.00 |
| 2 | C1-C2-C3-S4 -91°; N6-C7-O8-C9 -33°; C1-C2-C10-C11 125°; C2-C10-C11-C12 -172°; C10-C11-C12-C13 56° | 0.57 |
| 3 | C1-C2-C3-S4 -32°; N6-C7-O8-C9 -8°; C1-C2-C10-C11 -34°; C2-C10-C11-C12 -147°; C10-C11-C12-C13 70° | 1.40 |
| 4 | C1-C2-C3-S4 76°; N6-C7-O8-C9 0°; C1-C2-C10-C11 117°; C2-C10-C11-C12 -64°; C10-C11-C12-C13 -64° | 1.58 |
| 5 | C1-C2-C3-S4 135°; N6-C7-O8-C9 1°; C1-C2-C10-C11 -49°; C2-C10-C11-C12 -177°; C10-C11-C12-C13 179° | 1.94 |

## NCC1(Oc2nc[nH]n2)CCCCC1

| conformer | shape | ΔE (kcal/mol) |
| --- | --- | --- |
| 1 | H15-N1-C2-C3 57°; N1-C2-C3-O4 54°; C2-C3-O4-C5 54°; C3-O4-C5-N6 -94°; C2 on C3 equatorial; O4 on C3 axial | 0.00 |
| 2 | H15-N1-C2-C3 -57°; N1-C2-C3-O4 51°; C2-C3-O4-C5 60°; C3-O4-C5-N6 6°; C2 on C3 equatorial; O4 on C3 axial | 0.67 |
| 3 | H15-N1-C2-C3 -84°; N1-C2-C3-O4 171°; C2-C3-O4-C5 78°; C3-O4-C5-N6 -37°; C2 on C3 equatorial; O4 on C3 axial | 1.29 |
| 4 | H15-N1-C2-C3 171°; N1-C2-C3-O4 57°; C2-C3-O4-C5 57°; C3-O4-C5-N6 -89°; C2 on C3 axial; O4 on C3 equatorial | 1.39 |
| 5 | H15-N1-C2-C3 -180°; N1-C2-C3-O4 64°; C2-C3-O4-C5 -165°; C3-O4-C5-N6 -38°; C2 on C3 axial; O4 on C3 equatorial | 1.78 |

## CC(=O)[C@@H](C#N)N(CCl)c1ncnc([C@@H](O)O[C@@H](C)S)c1C#N

| conformer | shape | ΔE (kcal/mol) |
| --- | --- | --- |
| 1 | C1-C2-C4-C5 81°; C2-C4-N7-C8 44°; C4-N7-C8-Cl9 55°; C4-N7-C10-N11 -12°; N13-C14-C15-O16 -17°; hydrogen bond O16-H···N13 2.09 Å | 0.00 |
| 2 | C1-C2-C4-C5 20°; C2-C4-N7-C8 104°; C4-N7-C8-Cl9 81°; C4-N7-C10-N11 9°; N13-C14-C15-O16 -32°; hydrogen bond O16-H···N13 2.10 Å | 1.61 |
| 3 | C1-C2-C4-C5 81°; C2-C4-N7-C8 -158°; C4-N7-C8-Cl9 -66°; C4-N7-C10-N11 9°; N13-C14-C15-O16 -17°; hydrogen bond O16-H···N13 2.09 Å | 3.18 |
| 4 | C1-C2-C4-C5 -173°; C2-C4-N7-C8 -67°; C4-N7-C8-Cl9 -99°; C4-N7-C10-N11 5°; N13-C14-C15-O16 120° | 4.49 |
| 5 | C1-C2-C4-C5 -162°; C2-C4-N7-C8 142°; C4-N7-C8-Cl9 83°; C4-N7-C10-N11 9°; N13-C14-C15-O16 110° | 4.70 |

## CC(=O)[C@@H](C#N)N(CCl)c1ncnc([C@@H](O)O[C@H](C)S)c1C#N

| conformer | shape | ΔE (kcal/mol) |
| --- | --- | --- |
| 1 | C1-C2-C4-C5 -84°; C2-C4-N7-C8 -159°; C4-N7-C8-Cl9 -68°; C4-N7-C10-N11 3°; N13-C14-C15-O16 -13°; hydrogen bond O16-H···N13 1.99 Å | 0.00 |
| 2 | C1-C2-C4-C5 19°; C2-C4-N7-C8 118°; C4-N7-C8-Cl9 80°; C4-N7-C10-N11 10°; N13-C14-C15-O16 -22°; hydrogen bond O16-H···N13 2.11 Å | 0.70 |
| 3 | C1-C2-C4-C5 -162°; C2-C4-N7-C8 135°; C4-N7-C8-Cl9 79°; C4-N7-C10-N11 12°; N13-C14-C15-O16 -8°; hydrogen bond O16-H···N13 1.96 Å | 1.26 |